## Electron affinities of radicals (calculated, isolated molecules, 298.15 K, machine-learned potential, ±2 kJ/mol)

| radical | anion | electron affinity (kJ/mol) |
| --- | --- | --- |
| [NH]C(=O)c1cocc1C=O | [NH-]C(=O)c1cocc1C=O | 328.7 |